Acidities (computed, isolated molecules, 298.15 K, from a machine-learned potential, ±0.6 kcal/mol):

COc1ccc(N2CC2CN)cc1

{"ion_formed": "COc1ccc(N2CC2C[NH-])cc1", "atom": "N", "deprotonation_enthalpy_kcal_per_mol": 391.3}

COc1ccc(N2CC2CO)cc1

{"ion_formed": "COc1ccc(N2CC2C[O-])cc1", "atom": "O", "deprotonation_enthalpy_kcal_per_mol": 372.0}

CP(C)C1CN1S

{"ion_formed": "CP(C)C1CN1[S-]", "atom": "S", "deprotonation_enthalpy_kcal_per_mol": 345.1}